Calculated geometry and vibrations (gas phase, Å, at the energy minimum)

O=S(=O)(C#C[C@H]1CCCSC1)N[C@H]1CC[C@H]2CCCCN[C@@H]2C1, C17H28N2O2S2

Frequencies (harmonic, cm-1): 22, 29, 39, 56, 64, 68, 81, 111, 139, 162, 167, 193, 205, 207, 246, 272, 288, 292, 301, 320, 327, 343, 351, 359, 384, 409, 422, 429, 446, 471, 475, 486, 497, 522, 544, 560, 572, 602, 675, 687, 690, 732, 784, 791, 794, 813, 817, 839, 858, 872, 877, 897, 910, 937, 946, 955, 969, 975, 990, 1001, 1044, 1063, 1068, 1072, 1077, 1087, 1096, 1100, 1104, 1119, 1122, 1131, 1154, 1177, 1193, 1206, 1212, 1225, 1238, 1241, 1258, 1263, 1272, 1288, 1293, 1310, 1317, 1321, 1327, 1328, 1338, 1348, 1353, 1368, 1380, 1382, 1384, 1386, 1390, 1390, 1393, 1401, 1407, 1416, 1416, 1444, 1467, 1469, 1483, 1484, 1488, 1491, 1494, 1495, 1499, 1505, 1511, 1513, 2265, 2977, 3005, 3016, 3020, 3021, 3027, 3029, 3029, 3035, 3039, 3040, 3043, 3045, 3052, 3057, 3060, 3068, 3070, 3080, 3081, 3083, 3086, 3088, 3093, 3108, 3114, 3534, 3581
Zero-point energy: 278.5 kcal/mol
Entropy at 298.15 K (vibrations below 60 cm^-1 counted as 60): 652.4 J/(mol K)
Rotational constants (GHz): 0.272, 0.183, 0.127

51
O=S(=O)(C#C[C@H]1CCCSC1)N[C@H]1CC[C@H]2CCCCN[C@@H]2C1
H -0.7705 3.9439 0.2747
O -0.7392 -4.7915 0.6902
H 4.0410 2.6005 2.6802
H -2.2971 2.6378 1.4780
C -0.5078 2.8824 0.3065
H 0.3936 -0.0891 3.0179
H 0.6000 -1.4458 -1.7978
C -0.4019 -1.0827 -2.0360
C 4.2192 0.5708 1.9389
S -0.1917 -3.8175 -0.1908
H -0.7376 2.8126 -1.8236
H 5.0662 0.8119 1.2933
C 2.1691 -0.9385 2.1069
H -4.1470 -0.1645 -1.6131
H 3.0172 -0.1419 0.3008
C -1.4002 -2.2299 -2.0089
H 1.1383 0.8171 -0.8421
C -2.6566 1.7285 -0.4322
O 0.6251 -4.1834 -1.2976
S 2.0513 1.5484 3.3496
C 1.2391 0.2406 2.4158
H 0.2889 2.7845 1.0487
C -3.1553 -0.5437 -1.3598
C 3.4227 1.8377 2.2099
C -0.7498 0.0857 -1.1123
H 4.6227 0.1946 2.8809
H -2.8088 -1.3451 -3.3260
C -1.7332 2.0714 0.7355
H -2.1439 1.0153 -2.4230
H -1.1215 -2.9621 -2.7682
C -2.7951 -1.6925 -2.2908
H 3.0288 2.2526 1.2785
C -2.1570 0.6191 -1.4013
H -0.7496 -0.2923 -0.0815
C 3.3797 -0.5085 1.2664
C 0.7337 -2.7306 0.7478
H -1.4248 1.1521 1.2360
H 2.5214 -1.3594 3.0519
C 1.4021 -1.9540 1.3892
H 0.9059 3.0565 -1.3080
N -1.4239 -2.8927 -0.6916
H -3.6166 1.4086 -0.0223
H -3.2151 -0.9057 -0.3286
H 3.9916 -1.3853 1.0559
N 0.2947 1.0941 -1.3255
H -3.5319 -2.4965 -2.2177
C -0.0029 2.4967 -1.0810
H -2.3018 -3.2996 -0.4022
H -2.8636 2.6415 -0.9952
H -0.3551 -0.6991 -3.0576
H 0.8471 0.6473 1.4812

O=S(=O)(C#C[C@H]1CCCSC1)N[C@H]1CC[C@@H]2CCCCN[C@H]2C1, C17H28N2O2S2

Frequencies (harmonic, cm-1): 20, 26, 36, 55, 60, 72, 85, 111, 135, 140, 176, 187, 201, 225, 233, 255, 281, 308, 316, 330, 339, 361, 364, 395, 404, 417, 427, 443, 458, 478, 508, 527, 550, 559, 561, 588, 612, 667, 683, 694, 740, 757, 771, 804, 820, 846, 852, 860, 862, 870, 888, 907, 923, 926, 969, 975, 978, 993, 1010, 1017, 1022, 1037, 1045, 1072, 1077, 1091, 1096, 1104, 1124, 1133, 1142, 1148, 1151, 1178, 1185, 1196, 1211, 1225, 1228, 1234, 1258, 1265, 1266, 1279, 1288, 1300, 1306, 1314, 1331, 1340, 1345, 1360, 1361, 1365, 1374, 1375, 1381, 1383, 1392, 1395, 1398, 1400, 1403, 1414, 1430, 1464, 1470, 1484, 1485, 1486, 1488, 1493, 1496, 1501, 1508, 1512, 1516, 1538, 2259, 2937, 2946, 3014, 3015, 3027, 3028, 3029, 3035, 3036, 3038, 3040, 3045, 3049, 3050, 3057, 3072, 3073, 3079, 3082, 3087, 3089, 3092, 3097, 3106, 3107, 3117, 3325, 3469
Zero-point energy: 279.2 kcal/mol
Entropy at 298.15 K (vibrations below 60 cm^-1 counted as 60): 646.4 J/(mol K)
Rotational constants (GHz): 0.282, 0.176, 0.138

51
O=S(=O)(C#C[C@H]1CCCSC1)N[C@H]1CC[C@@H]2CCCCN[C@H]2C1
C 0.5407 -0.9555 -4.0579
H 1.4771 -1.4578 -3.8219
N -0.2991 -1.8939 1.2919
H -1.2688 2.0694 -2.9869
C -1.3877 -0.8989 1.3735
C -1.9849 -1.1623 -4.0638
C -0.6553 -1.8587 -3.7366
C 0.4064 0.8338 2.6863
S 0.5447 0.5822 -3.1145
H -0.8944 0.1670 -0.4462
H 3.4298 0.3072 0.0359
H -1.4242 -1.4083 3.4538
C -1.7077 -0.5553 2.8390
H -2.2251 -0.0871 -2.2165
H -3.1614 0.5578 -3.5572
C -0.9837 0.7103 3.3052
N 1.4280 0.2618 0.5148
H -1.1048 1.4354 -4.6233
H -1.8080 1.0932 0.7369
H -2.7854 -0.4243 2.9469
H -2.2642 -1.3562 0.9169
H 0.9356 -0.1053 2.8741
C -2.1938 0.1309 -3.2855
C -0.6189 -2.3160 -2.3480
H -2.8039 -1.8522 -3.8626
H 3.2374 0.3411 2.5612
H 2.6738 1.9009 0.0065
C 0.3095 0.9729 1.1522
H 0.6259 -1.4816 1.1350
C 2.4824 2.3809 2.6538
H 4.2834 1.5488 1.8427
O 0.6790 -4.0044 0.5479
H 0.5346 -0.7211 -5.1237
S -0.5098 -3.2343 0.4321
H 0.5376 2.8349 3.4555
C 3.2397 1.2502 1.9558
C -1.1093 1.1609 -3.5664
H 2.2655 3.1487 1.9067
O -1.7888 -3.7743 0.7440
H -0.5722 -2.7450 -4.3719
H 1.1924 0.1353 -0.4655
H -1.5630 1.6002 3.0404
C -0.5942 -2.7123 -1.2054
H 3.1330 2.8572 3.3885
H -1.9945 -0.9487 -5.1362
H 0.3243 2.0421 0.8885
C 2.7179 0.9486 0.5564
H -0.9027 0.7138 4.3933
H 1.4181 1.6383 4.3756
C -0.9993 0.3692 0.6212
C 1.1885 1.9610 3.3573

C(=N/c1nnc2cncnc2n1)/c1ccccc1, C12H8N6

Frequencies (harmonic, cm-1): 23, 34, 40, 108, 133, 173, 190, 272, 288, 396, 400, 408, 432, 458, 489, 493, 557, 580, 613, 626, 632, 677, 706, 734, 766, 792, 803, 847, 860, 872, 930, 952, 955, 956, 992, 994, 1013, 1017, 1023, 1049, 1086, 1109, 1124, 1177, 1203, 1226, 1240, 1297, 1321, 1328, 1359, 1372, 1394, 1430, 1432, 1484, 1500, 1532, 1563, 1591, 1629, 1630, 1650, 1723, 3119, 3178, 3178, 3189, 3197, 3199, 3207, 3214
Zero-point energy: 118.9 kcal/mol
Entropy at 298.15 K (vibrations below 60 cm^-1 counted as 60): 478.2 J/(mol K)
Rotational constants (GHz): 0.981, 0.253, 0.233

26
C(=N/c1nnc2cncnc2n1)/c1ccccc1
C -2.6052 -0.8322 -3.0476
C 1.6905 1.5729 1.5160
C 1.6976 0.2869 2.0712
N 1.6934 -1.5490 -0.9262
C -1.2901 -0.8301 -0.5900
C -1.3199 -1.3468 -2.9464
C 1.7411 1.2105 4.1288
N 1.7382 2.5053 3.6974
N 1.7222 0.1100 3.4149
C 0.7315 -1.8546 -1.7023
H -3.0818 0.0402 0.1923
H 1.7088 3.6804 1.9988
C 1.6289 -0.5151 -0.0129
C 1.7133 2.6730 2.3975
N 1.6293 0.7431 -0.6011
H -0.8029 -0.8635 0.3737
H -0.8271 -1.7530 -3.8201
H -3.1142 -0.8341 -4.0005
N 1.6722 -0.7958 1.2687
C -2.5822 -0.3334 -0.6899
N 1.6573 1.7748 0.1696
C -3.2364 -0.3217 -1.9184
C -0.6425 -1.3270 -1.7252
H -4.2393 0.0736 -1.9921
H 1.7606 1.0880 5.2033
H 0.9565 -2.6024 -2.4595